Bonds broken and formed (computed, gas phase, 298.15 K, bond dissociation enthalpies in kcal/mol, ±0.7 kcal/mol):

CN(c1cc2cnccc2cn1)C1OCCO1 + ClCl → Cl + CN(c1ncc2ccncc2c1Cl)C1OCCO1
Broken: H-C in CN(c1cc2cnccc2cn1)C1OCCO1 113.3, Cl-Cl in ClCl 57.8
Formed: H-Cl in Cl 103.0, C-Cl in CN(c1ncc2ccncc2c1Cl)C1OCCO1 92.4
ΔH = 171.1 - 195.4 = -24.3 kcal/mol